# Computed effects of one substituent (gas phase, 298.15 K, ±3 kJ/mol)

## Bond dissociation enthalpy

substituent	molecule	product	bond dissociation enthalpy (kJ/mol)
vinyl	C=CCNC(=O)c1cccc(C#N)c1	[CH2]C=C + N#Cc1cccc(C([NH])=O)c1	335.7
ethynyl	C#CCNC(=O)c1cccc(C#N)c1	C#C[CH2] + N#Cc1cccc(C([NH])=O)c1	341.5
phenyl	N#Cc1cccc(C(=O)NCc2ccccc2)c1	N#Cc1cccc(C([NH])=O)c1 + [CH2]c1ccccc1	347.1
cyano	N#CCNC(=O)c1cccc(C#N)c1	[CH2]C#N + N#Cc1cccc(C([NH])=O)c1	349.5
methylthio	CSCNC(=O)c1cccc(C#N)c1	[CH2]SC + N#Cc1cccc(C([NH])=O)c1	369.3
formyl	N#Cc1cccc(C(=O)NCC=O)c1	N#Cc1cccc(C([NH])=O)c1 + [CH2]C=O	371.5
mercapto	N#Cc1cccc(C(=O)NCS)c1	N#Cc1cccc(C([NH])=O)c1 + [CH2]S	373.3
dimethylamino	CN(C)CNC(=O)c1cccc(C#N)c1	[CH2]N(C)C + N#Cc1cccc(C([NH])=O)c1	375.2
acetyl	CC(=O)CNC(=O)c1cccc(C#N)c1	[CH2]C(C)=O + N#Cc1cccc(C([NH])=O)c1	381.0
carboxy	N#Cc1cccc(C(=O)NCC(=O)O)c1	N#Cc1cccc(C([NH])=O)c1 + [CH2]C(=O)O	381.9
amino	N#Cc1cccc(C(=O)NCN)c1	N#Cc1cccc(C([NH])=O)c1 + [CH2]N	383.1
methoxycarbonyl	COC(=O)CNC(=O)c1cccc(C#N)c1	[CH2]C(=O)OC + N#Cc1cccc(C([NH])=O)c1	383.9
cyclopropyl	N#Cc1cccc(C(=O)NCC2CC2)c1	N#Cc1cccc(C([NH])=O)c1 + [CH2]C1CC1	388.9
chloro	N#Cc1cccc(C(=O)NCCl)c1	N#Cc1cccc(C([NH])=O)c1 + [CH2]Cl	389.2
acetamido	CC(=O)NCNC(=O)c1cccc(C#N)c1	[CH2]NC(C)=O + N#Cc1cccc(C([NH])=O)c1	390.0
carbamoyl	N#Cc1cccc(C(=O)NCC(N)=O)c1	N#Cc1cccc(C([NH])=O)c1 + [CH2]C(N)=O	390.3
H	CNC(=O)c1cccc(C#N)c1	[CH3] + N#Cc1cccc(C([NH])=O)c1	393.2
bromo	N#Cc1cccc(C(=O)NCBr)c1	N#Cc1cccc(C([NH])=O)c1 + [CH2]Br	394.1
methyl	CCNC(=O)c1cccc(C#N)c1	[CH2]C + N#Cc1cccc(C([NH])=O)c1	397.6
methoxy	COCNC(=O)c1cccc(C#N)c1	[CH2]OC + N#Cc1cccc(C([NH])=O)c1	397.6
nitro	N#Cc1cccc(C(=O)NC[N+](=O)[O-])c1	N#Cc1cccc(C([NH])=O)c1 + [CH2][N+](=O)[O-]	398.9
trifluoromethyl	N#Cc1cccc(C(=O)NCC(F)(F)F)c1	N#Cc1cccc(C([NH])=O)c1 + [CH2]C(F)(F)F	399.6
ethyl	CCCNC(=O)c1cccc(C#N)c1	[CH2]CC + N#Cc1cccc(C([NH])=O)c1	399.7
isopropyl	CC(C)CNC(=O)c1cccc(C#N)c1	[CH2]C(C)C + N#Cc1cccc(C([NH])=O)c1	402.1
hydroxymethyl	N#Cc1cccc(C(=O)NCCO)c1	N#Cc1cccc(C([NH])=O)c1 + [CH2]CO	405.0
tert-butyl	CC(C)(C)CNC(=O)c1cccc(C#N)c1	[CH2]C(C)(C)C + N#Cc1cccc(C([NH])=O)c1	405.1
hydroxy	N#Cc1cccc(C(=O)NCO)c1	N#Cc1cccc(C([NH])=O)c1 + [CH2]O	406.4
methylsulfonyl	CS(=O)(=O)CNC(=O)c1cccc(C#N)c1	[CH2]S(C)(=O)=O + N#Cc1cccc(C([NH])=O)c1	409.5
aminomethyl	N#Cc1cccc(C(=O)NCCN)c1	N#Cc1cccc(C([NH])=O)c1 + [CH2]CN	410.2
acetoxy	CC(=O)OCNC(=O)c1cccc(C#N)c1	[CH2]OC(C)=O + N#Cc1cccc(C([NH])=O)c1	410.8
fluoro	N#Cc1cccc(C(=O)NCF)c1	N#Cc1cccc(C([NH])=O)c1 + [CH2]F	415.1

## Hydrolysis of the C(=O)-O bond with O

substituent	molecule	product	reaction enthalpy (kJ/mol)
methylsulfonyl	CS(=O)(=O)COC(=O)C(O)F	CS(=O)(=O)CO + O=C(O)C(O)F	-6.4
nitro	O=C(OC[N+](=O)[O-])C(O)F	O=C(O)C(O)F + O=[N+]([O-])CO	-5.6
fluoro	O=C(OCF)C(O)F	O=C(O)C(O)F + OCF	-2.4
chloro	O=C(OCCl)C(O)F	O=C(O)C(O)F + OCCl	1.1
bromo	O=C(OCBr)C(O)F	O=C(O)C(O)F + OCBr	1.2
formyl	O=CCOC(=O)C(O)F	O=C(O)C(O)F + O=CCO	3.9
trifluoromethyl	O=C(OCC(F)(F)F)C(O)F	O=C(O)C(O)F + OCC(F)(F)F	4.6
acetyl	CC(=O)COC(=O)C(O)F	CC(=O)CO + O=C(O)C(O)F	5.1
carboxy	O=C(O)COC(=O)C(O)F	O=C(O)C(O)F + O=C(O)CO	5.8
cyano	N#CCOC(=O)C(O)F	N#CCO + O=C(O)C(O)F	5.9
methoxy	COCOC(=O)C(O)F	COCO + O=C(O)C(O)F	8.2
methylthio	CSCOC(=O)C(O)F	CSCO + O=C(O)C(O)F	10.2
carbamoyl	NC(=O)COC(=O)C(O)F	NC(=O)CO + O=C(O)C(O)F	10.5
acetamido	CC(=O)NCOC(=O)C(O)F	CC(=O)NCO + O=C(O)C(O)F	12.1
ethynyl	C#CCOC(=O)C(O)F	C#CCO + O=C(O)C(O)F	13.9
mercapto	O=C(OCS)C(O)F	O=C(O)C(O)F + OCS	14.2
hydroxy	O=C(OCO)C(O)F	O=C(O)C(O)F + OCO	14.8
aminomethyl	NCCOC(=O)C(O)F	NCCO + O=C(O)C(O)F	15.4
hydroxymethyl	O=C(OCCO)C(O)F	O=C(O)C(O)F + OCCO	18.2
vinyl	C=CCOC(=O)C(O)F	C=CCO + O=C(O)C(O)F	19.7
benzyl	O=C(OCCc1ccccc1)C(O)F	O=C(O)C(O)F + OCCc1ccccc1	20.2
amino	NCOC(=O)C(O)F	NCO + O=C(O)C(O)F	21.9
phenyl	O=C(OCc1ccccc1)C(O)F	O=C(O)C(O)F + OCc1ccccc1	21.9
cyclopropyl	O=C(OCC1CC1)C(O)F	O=C(O)C(O)F + OCC1CC1	22.4
dimethylamino	CN(C)COC(=O)C(O)F	CN(C)CO + O=C(O)C(O)F	24.1
H	COC(=O)C(O)F	CO + O=C(O)C(O)F	24.3
methyl	CCOC(=O)C(O)F	CCO + O=C(O)C(O)F	24.9
ethyl	CCCOC(=O)C(O)F	CCCO + O=C(O)C(O)F	25.5
tert-butyl	CC(C)(C)COC(=O)C(O)F	CC(C)(C)CO + O=C(O)C(O)F	25.6
isopropyl	CC(C)COC(=O)C(O)F	CC(C)CO + O=C(O)C(O)F	26.1

## Loss of water

substituent	molecule	product	reaction enthalpy (kJ/mol)
amino	C[Si](C)(C)C(O)CN	C[Si](C)(C)C=CN + O	-0.1
dimethylamino	CN(C)CC(O)[Si](C)(C)C	CN(C)C=C[Si](C)(C)C + O	0.4
isopropenyl	C=C(C)CC(O)[Si](C)(C)C	C=C(C)C=C[Si](C)(C)C + O	8.8
2-thienyl	C[Si](C)(C)C(O)Cc1cccs1	C[Si](C)(C)C=Cc1cccs1 + O	10.5
vinyl	C=CCC(O)[Si](C)(C)C	C=CC=C[Si](C)(C)C + O	12.2
4-methoxyphenyl	COc1ccc(CC(O)[Si](C)(C)C)cc1	COc1ccc(C=C[Si](C)(C)C)cc1 + O	13.2
4-fluorophenyl	C[Si](C)(C)C(O)Cc1ccc(F)cc1	C[Si](C)(C)C=Cc1ccc(F)cc1 + O	13.8
4-chlorophenyl	C[Si](C)(C)C(O)Cc1ccc(Cl)cc1	C[Si](C)(C)C=Cc1ccc(Cl)cc1 + O	13.9
4-methylphenyl	Cc1ccc(CC(O)[Si](C)(C)C)cc1	Cc1ccc(C=C[Si](C)(C)C)cc1 + O	14.1
phenoxy	C[Si](C)(C)C(O)COc1ccccc1	C[Si](C)(C)C=COc1ccccc1 + O	14.3
4-(trifluoromethyl)phenyl	C[Si](C)(C)C(O)Cc1ccc(C(F)(F)F)cc1	C[Si](C)(C)C=Cc1ccc(C(F)(F)F)cc1 + O	14.4
4-pyridyl	C[Si](C)(C)C(O)Cc1ccncc1	C[Si](C)(C)C=Cc1ccncc1 + O	15.1
methyl	CCC(O)[Si](C)(C)C	CC=C[Si](C)(C)C + O	15.6
isopropyl	CC(C)CC(O)[Si](C)(C)C	CC(C)C=C[Si](C)(C)C + O	16.0
propynyl	CC#CCC(O)[Si](C)(C)C	CC#CC=C[Si](C)(C)C + O	16.5
cyclobutyl	C[Si](C)(C)C(O)CC1CCC1	C[Si](C)(C)C=CC1CCC1 + O	16.7
ethyl	CCCC(O)[Si](C)(C)C	CCC=C[Si](C)(C)C + O	17.0
ethynyl	C#CCC(O)[Si](C)(C)C	C#CC=C[Si](C)(C)C + O	18.0
acetoxy	CC(=O)OCC(O)[Si](C)(C)C	CC(=O)OC=C[Si](C)(C)C + O	18.2
cyclopropyl	C[Si](C)(C)C(O)CC1CC1	C[Si](C)(C)C=CC1CC1 + O	20.6
trimethylsilyl	C[Si](C)(C)CC(O)[Si](C)(C)C	C[Si](C)(C)C=C[Si](C)(C)C + O	21.0
silyl	C[Si](C)(C)C(O)C[SiH3]	C[Si](C)(C)C=C[SiH3] + O	21.5
methylthio	CSCC(O)[Si](C)(C)C	CSC=C[Si](C)(C)C + O	22.9
formyl	C[Si](C)(C)C(O)CC=O	C[Si](C)(C)C=CC=O + O	23.0
cyano	C[Si](C)(C)C(O)CC#N	C[Si](C)(C)C=CC#N + O	24.5
2-oxopropyl	CC(=O)CCC(O)[Si](C)(C)C	CC(=O)CC=C[Si](C)(C)C + O	26.7
methoxycarbonyl	COC(=O)CC(O)[Si](C)(C)C	COC(=O)C=C[Si](C)(C)C + O	28.0
cyanomethyl	C[Si](C)(C)C(O)CCC#N	C[Si](C)(C)C=CCC#N + O	28.4
H	CC(O)[Si](C)(C)C	C=C[Si](C)(C)C + O	29.3
dimethylphosphino	CP(C)CC(O)[Si](C)(C)C	CP(C)C=C[Si](C)(C)C + O	29.5
carboxymethyl	C[Si](C)(C)C(O)CCC(=O)O	C[Si](C)(C)C=CCC(=O)O + O	29.5
chloro	C[Si](C)(C)C(O)CCl	C[Si](C)(C)C=CCl + O	29.7
dihydroxyboryl	C[Si](C)(C)C(O)CB(O)O	C[Si](C)(C)C=CB(O)O + O	29.7
nitro	C[Si](C)(C)C(O)C[N+](=O)[O-]	C[Si](C)(C)C=C[N+](=O)[O-] + O	30.1
carbamoyl	C[Si](C)(C)C(O)CC(N)=O	C[Si](C)(C)C=CC(N)=O + O	30.9
carboxy	C[Si](C)(C)C(O)CC(=O)O	C[Si](C)(C)C=CC(=O)O + O	31.4
aminomethyl	C[Si](C)(C)C(O)CCN	C[Si](C)(C)C=CCN + O	31.7
difluoromethyl	C[Si](C)(C)C(O)CC(F)F	C[Si](C)(C)C=CC(F)F + O	33.9
trifluoromethyl	C[Si](C)(C)C(O)CC(F)(F)F	C[Si](C)(C)C=CC(F)(F)F + O	38.1
methylsulfonyl	C[Si](C)(C)C(O)CS(C)(=O)=O	C[Si](C)(C)C=CS(C)(=O)=O + O	39.8